Computed positions (Å), relaxed molecules. Atoms in the order of the SMILES, hydrogens last

atom,x (Å),y (Å),z (Å)
N1,0.352,5.344,-4.222
C2,0.362,4.506,-3.422
C3,0.375,3.472,-2.430
C4,-0.271,2.257,-2.677
C5,-0.257,1.259,-1.719
C6,0.399,1.447,-0.493
C7,0.444,0.428,0.551
C8,-0.113,-0.799,0.504
C9,-0.014,-1.739,1.591
C10,-0.559,-2.973,1.565
C11,-0.446,-3.894,2.669
C12,-0.957,-5.129,2.738
Br13,-1.953,-5.927,1.356
C14,1.040,2.669,-0.264
C15,1.032,3.676,-1.217
H16,-0.779,2.103,-3.618
H17,-0.761,0.327,-1.928
H18,0.987,0.703,1.449
H19,-0.666,-1.122,-0.371
H20,0.534,-1.420,2.472
H21,-1.107,-3.301,0.689
H22,0.109,-3.559,3.539
H23,-0.838,-5.770,3.594
H24,1.552,2.829,0.676
H25,1.531,4.616,-1.029

Bonds of each atom but hydrogen, with their lengths:
N1: C2 1.159
C2: N1 1.159, C3 1.433
C3: C2 1.433, C4 1.398, C15 1.395
C4: C3 1.398, C5 1.383, H16 1.080
C5: C4 1.383, C6 1.403, H17 1.080
C6: C5 1.403, C7 1.460, C14 1.399
C7: C6 1.460, C8 1.348, H18 1.085
C8: C7 1.348, C9 1.440, H19 1.084
C9: C8 1.440, C10 1.349, H20 1.085
C10: C9 1.349, C11 1.442, H21 1.084
C11: C10 1.442, C12 1.338, H22 1.085
C12: C11 1.338, Br13 1.881, H23 1.076
Br13: C12 1.881
C14: C6 1.399, C15 1.386, H24 1.082
C15: C3 1.395, C14 1.386, H25 1.081

Double bonds: C7=C8, C9=C10, C11=C12
Triple bond: N1#C2
Aromatic bonds: C3:C4, C3:C15, C4:C5, C5:C6, C6:C14, C14:C15

SMILES: N#Cc1ccc(/C=C/C=C/C=C\Br)cc1


atom,x (Å),y (Å),z (Å)
O1,3.136,2.432,0.266
C2,2.008,3.013,0.910
C3,1.045,1.899,1.254
C4,0.497,1.196,0.021
C5,-0.433,0.050,0.384
C6,-0.965,-0.731,-0.802
Br7,-2.131,0.425,-1.897
C8,-1.731,-1.952,-0.411
C9,-0.954,-3.226,-0.208
C10,-1.873,-3.076,-1.389
H11,3.745,3.132,0.028
H12,1.520,3.735,0.249
H13,2.316,3.536,1.820
H14,0.223,2.320,1.837
H15,1.562,1.181,1.896
H16,1.329,0.815,-0.573
H17,-0.036,1.917,-0.602
H18,-1.278,0.414,0.975
H19,0.106,-0.669,1.010
H20,-0.157,-0.996,-1.484
H21,-2.563,-1.773,0.257
H22,-1.254,-3.878,0.599
H23,0.109,-3.194,-0.394
H24,-1.423,-2.939,-2.361
H25,-2.797,-3.633,-1.388

Bonds of each atom but hydrogen, with their lengths:
O1: C2 1.423, H11 0.958
C2: O1 1.423, C3 1.512, H12 1.094, H13 1.094
C3: C2 1.512, C4 1.521, H14 1.092, H15 1.093
C4: C3 1.521, C5 1.520, H16 1.091, H17 1.092
C5: C4 1.520, C6 1.516, H18 1.094, H19 1.095
C6: C5 1.516, Br7 1.974, C8 1.493, H20 1.090
Br7: C6 1.974
C8: C6 1.493, C9 1.506, C10 1.497, H21 1.082
C9: C8 1.506, C10 1.504, H22 1.080, H23 1.080
C10: C8 1.497, C9 1.504, H24 1.080, H25 1.079

SMILES: OCCCC[C@H](Br)C1CC1


atom,x (Å),y (Å),z (Å)
C1,-2.669,-1.427,1.123
O2,-1.579,-0.799,0.487
C3,-1.071,0.272,1.256
C4,0.013,0.938,0.476
C5,1.153,1.600,1.194
C6,1.376,0.309,0.452
C7,2.207,0.303,-0.779
C8,1.800,-0.066,-1.995
C9,0.437,-0.569,-2.314
F10,0.547,-1.698,-3.072
F11,-0.226,0.345,-3.086
H12,-2.375,-1.845,2.091
H13,-3.005,-2.230,0.475
H14,-3.491,-0.723,1.281
H15,-0.674,-0.106,2.209
H16,-1.877,0.979,1.487
H17,-0.310,1.413,-0.441
H18,1.555,2.502,0.754
H19,1.164,1.572,2.274
H20,1.491,-0.566,1.083
H21,3.238,0.618,-0.664
H22,2.479,-0.028,-2.839
H23,-0.184,-0.797,-1.454

Bonds of each atom but hydrogen, with their lengths:
C1: O2 1.410, H12 1.095, H13 1.085, H14 1.094
O2: C1 1.410, C3 1.413
C3: O2 1.413, C4 1.492, H15 1.099, H16 1.097
C4: C3 1.492, C5 1.501, C6 1.501, H17 1.082
C5: C4 1.501, C6 1.506, H18 1.081, H19 1.080
C6: C4 1.501, C5 1.506, C7 1.485, H20 1.085
C7: C6 1.485, C8 1.334, H21 1.084
C8: C7 1.334, C9 1.487, H22 1.084
C9: C8 1.487, F10 1.364, F11 1.368, H23 1.085
F10: C9 1.364
F11: C9 1.368

Double bond: C7=C8

SMILES: COC[C@H]1C[C@@H]1/C=C\C(F)F


atom,x (Å),y (Å),z (Å)
C1,-0.252,-0.329,2.654
C2,-0.847,-0.611,1.495
C3,-2.184,-0.038,1.121
C4,-0.230,-1.550,0.484
O5,0.934,-2.195,0.956
C6,0.057,-0.859,-0.857
P7,1.401,0.407,-0.734
C8,1.753,0.597,-2.524
C9,0.439,1.945,-0.459
H10,0.695,-0.774,2.921
H11,-0.717,0.339,3.365
H12,-2.103,0.658,0.284
H13,-2.626,0.494,1.961
H14,-2.872,-0.829,0.815
H15,-0.949,-2.354,0.302
H16,1.654,-1.557,0.908
H17,0.415,-1.624,-1.549
H18,-0.849,-0.423,-1.284
H19,0.841,0.776,-3.097
H20,2.235,-0.304,-2.900
H21,2.434,1.433,-2.675
H22,-0.375,2.047,-1.177
H23,1.107,2.800,-0.560
H24,0.035,1.950,0.552

Bonds of each atom but hydrogen, with their lengths:
C1: C2 1.333, H10 1.080, H11 1.081
C2: C1 1.333, C3 1.502, C4 1.511
C3: C2 1.502, H12 1.092, H13 1.088, H14 1.092
C4: C2 1.511, O5 1.412, C6 1.536, H15 1.094
O5: C4 1.412, H16 0.963
C6: C4 1.536, P7 1.850, H17 1.092, H18 1.092
P7: C6 1.850, C8 1.834, C9 1.835
C8: P7 1.834, H19 1.092, H20 1.089, H21 1.089
C9: P7 1.835, H22 1.090, H23 1.090, H24 1.089

Double bond: C1=C2

SMILES: C=C(C)[C@H](O)CP(C)C


atom,x (Å),y (Å),z (Å)
C1,-1.743,-2.186,-0.725
C2,-1.358,-1.324,0.446
O3,-0.728,-1.743,1.405
N4,-1.720,-0.006,0.391
Si5,-1.079,1.084,1.598
C6,0.796,0.990,1.608
C7,1.329,0.817,0.237
C8,1.842,-0.244,-0.437
C9,2.083,0.203,-1.778
C10,1.693,1.497,-1.818
O11,1.225,1.892,-0.600
H12,-1.124,-1.913,-1.580
H13,-1.570,-3.227,-0.476
H14,-2.786,-2.036,-0.999
H15,-2.198,0.310,-0.435
H16,-1.624,0.787,2.931
H17,-1.544,2.413,1.155
H18,1.087,0.131,2.208
H19,1.208,1.889,2.072
H20,2.016,-1.222,-0.022
H21,2.497,-0.362,-2.594
H22,1.694,2.248,-2.586

Bonds of each atom but hydrogen, with their lengths:
C1: C2 1.504, H12 1.090, H13 1.084, H14 1.089
C2: C1 1.504, O3 1.222, N4 1.368
O3: C2 1.222
N4: C2 1.368, Si5 1.748, H15 1.005
Si5: N4 1.748, C6 1.877, H16 1.470, H17 1.476
C6: Si5 1.877, C7 1.481, H18 1.087, H19 1.092
C7: C6 1.481, C8 1.358, O11 1.366
C8: C7 1.358, C9 1.434, H20 1.077
C9: C8 1.434, C10 1.352, H21 1.075
C10: C9 1.352, O11 1.363, H22 1.074
O11: C7 1.366, C10 1.363

Double bond: C2=O3
Aromatic bonds: C7:C8, C7:O11, C8:C9, C9:C10, C10:O11

SMILES: CC(=O)N[SiH2]Cc1ccco1


atom,x (Å),y (Å),z (Å)
C1,-2.152,-1.806,0.030
C2,-1.814,-0.579,0.810
O3,-1.343,-0.551,1.919
O4,-2.034,0.550,0.099
C5,-1.671,1.745,0.782
C6,-0.180,1.876,1.029
O7,0.275,2.651,1.825
N8,0.623,1.126,0.137
C9,1.231,0.106,0.563
S10,2.181,-0.889,-0.569
C11,2.387,0.146,-1.977
O12,1.326,-1.988,-0.915
O13,3.453,-1.128,0.039
H14,-1.267,-2.084,-0.546
H15,-2.386,-2.612,0.717
H16,-2.973,-1.622,-0.654
H17,-1.986,2.560,0.136
H18,-2.169,1.817,1.746
H19,1.188,-0.294,1.577
H20,2.968,1.018,-1.693
H21,2.932,-0.466,-2.692
H22,1.413,0.424,-2.364

Bonds of each atom but hydrogen, with their lengths:
C1: C2 1.493, H14 1.092, H15 1.085, H16 1.084
C2: C1 1.493, O3 1.205, O4 1.352
O3: C2 1.205
O4: C2 1.352, C5 1.423
C5: O4 1.423, C6 1.517, H17 1.087, H18 1.087
C6: C5 1.517, O7 1.201, N8 1.415
O7: C6 1.201
N8: C6 1.415, C9 1.262
C9: N8 1.262, S10 1.782, H19 1.091
S10: C9 1.782, C11 1.760, O12 1.435, O13 1.430
C11: S10 1.760, H20 1.086, H21 1.088, H22 1.084
O12: S10 1.435
O13: S10 1.430

Double bonds: C2=O3, C6=O7, N8=C9, S10=O12, S10=O13

SMILES: CC(=O)OCC(=O)/N=C/S(C)(=O)=O